Calculated isomers (gas phase, 298.15 K):

C16H19N5O3 (±0.3 kcal/mol)

isomer,ΔH relative to the lowest isomer listed (kcal/mol)
N#CN1C[C@@](N)(C#N)[C@H]1Cc1ncc(OC(=O)C2CCCCC2)o1,2.6
N#CN1C[C@@](N)(C#N)[C@@H]1Cc1ncc(OC(=O)C2CCCCC2)o1,0.0

C13H17BN2O3S (±0.3 kcal/mol)

isomer,ΔH relative to the lowest isomer listed (kcal/mol)
O=C(N[C@@]12CCC[C@H]1CCS2)c1ccc(B(O)O)cn1,8.1
O=C(N[C@@]12CCC[C@@H]1CCS2)c1ccc(B(O)O)cn1,0.0

C9H10S2 (±0.2 kcal/mol)

isomer,ΔH relative to the lowest isomer listed (kcal/mol)
CS/C=C/C=C\c1cccs1,2.9
CS/C=C\C=C/c1cccs1,2.5
CS/C=C/C=C/c1cccs1,0.1
CS/C=C\C=C\c1cccs1,0.0

C15H14FN (±0.7 kcal/mol)

isomer,ΔH relative to the lowest isomer listed (kcal/mol)
Fc1ccc(-c2ncccc2C2CCC2)cc1,14.2
C/C(=C/c1ccc(N)cc1)c1ccc(F)cc1,0.0